**Calculated bond dissociation enthalpies (gas phase, 298.15 K, some bonds left out, from a machine-learned potential, ±2 kJ/mol)**

**CC=C[Si](C)(C)C**

bond: radicals formed; bond dissociation enthalpy (kJ/mol)
C-C: [CH3] + [CH]=C[Si](C)(C)C; 411
C-Si: [CH]=CC + C[Si](C)C; 427
C-Si: CC=C[Si](C)C + [CH3]; 381
C-H: [CH2]C=C[Si](C)(C)C + [H]; 364
C-H: C[C]=C[Si](C)(C)C + [H]; 441
C-H: CC=[C][Si](C)(C)C + [H]; 432
C-H: [CH2][Si](C)(C)C=CC + [H]; 424

**C#CCOC(=O)C(N)C(C)=O**

C-C: [C]#C + [CH2]OC(=O)C(N)C(C)=O; 510
C-O: C#CC[O] + CC(=O)C(N)[C]=O; 422
C-N: C#CCOC(=O)[CH]C(C)=O + [NH2]; 332
C-C: C#CCOC(=O)[CH]N + C[C]=O; 265
C-C: C#CCOC(=O)C(N)[C]=O + [CH3]; 361
C-H: [C]#CCOC(=O)C(N)C(C)=O + [H]; 560
C-H: C#C[CH]OC(=O)C(N)C(C)=O + [H]; 370
C-H: C#CCOC(=O)[C](N)C(C)=O + [H]; 296
N-H: C#CCOC(=O)C([NH])C(C)=O + [H]; 430
C-H: C#CCOC(=O)C(N)C([CH2])=O + [H]; 407

**OC(c1ccccc1)c1nnno1**

C-O: [OH] + [CH](c1ccccc1)c1nnno1; 311
C-C: O[CH]c1nnno1 + [c]1ccccc1; 359
O-H: [O]C(c1ccccc1)c1nnno1 + [H]; 454
C-H: O[C](c1ccccc1)c1nnno1 + [H]; 307
C-H: OC(c1[c]cccc1)c1nnno1 + [H]; 473
C-H: OC(c1c[c]ccc1)c1nnno1 + [H]; 472
C-H: OC(c1cc[c]cc1)c1nnno1 + [H]; 473

**C#CC1CCN(c2ccccc2)C1**

C-C: [C]#C + [CH]1CCN(c2ccccc2)C1; 514
C-N: C#CC1CC[N]C1 + [c]1ccccc1; 400
C-H: [C]#CC1CCN(c2ccccc2)C1 + [H]; 558
C-H: C#C[C]1CCN(c2ccccc2)C1 + [H]; 362
C-H: C#CC1[CH]CN(c2ccccc2)C1 + [H]; 416
C-H: C#CC1C[CH]N(c2ccccc2)C1 + [H]; 375
C-H: C#CC1CCN(c2[c]cccc2)C1 + [H]; 471
C-H: C#CC1CCN(c2c[c]ccc2)C1 + [H]; 469
C-H: C#CC1CCN(c2cc[c]cc2)C1 + [H]; 476
C-H: C#CC1[CH]N(c2ccccc2)CC1 + [H]; 376

**CC(C=O)Oc1ccccc1**

C-C: [CH3] + O=C[CH]Oc1ccccc1; 322
C-C: C[CH]Oc1ccccc1 + [CH]=O; 329
C-O: C[CH]C=O + [O]c1ccccc1; 236
C-O: CC([O])C=O + [c]1ccccc1; 424
C-H: [CH2]C(C=O)Oc1ccccc1 + [H]; 429
C-H: C[C](C=O)Oc1ccccc1 + [H]; 350
C-H: CC([C]=O)Oc1ccccc1 + [H]; 376
C-H: CC(C=O)Oc1[c]cccc1 + [H]; 470
C-H: CC(C=O)Oc1c[c]ccc1 + [H]; 471
C-H: CC(C=O)Oc1cc[c]cc1 + [H]; 476

**CN(C)CNS(=O)(=O)c1cccc(C(N)=O)c1**

C-N: [CH3] + C[N]CNS(=O)(=O)c1cccc(C(N)=O)c1; 333
C-N: C[N]C + [CH2]NS(=O)(=O)c1cccc(C(N)=O)c1; 329
C-N: [CH2]N(C)C + [NH]S(=O)(=O)c1cccc(C(N)=O)c1; 356
N-S: CN(C)C[NH] + NC(=O)c1cccc([S](=O)=O)c1; 318
C-S: CN(C)CN[S](=O)=O + NC(=O)c1c[c]ccc1; 359
C-C: CN(C)CNS(=O)(=O)c1c[c]ccc1 + N[C]=O; 425
C-N: CN(C)CNS(=O)(=O)c1cccc([C]=O)c1 + [NH2]; 416
C-H: [CH2]N(C)CNS(=O)(=O)c1cccc(C(N)=O)c1 + [H]; 384
C-H: CN(C)[CH]NS(=O)(=O)c1cccc(C(N)=O)c1 + [H]; 384
N-H: CN(C)C[N]S(=O)(=O)c1cccc(C(N)=O)c1 + [H]; 427
C-H: CN(C)CNS(=O)(=O)c1[c]ccc(C(N)=O)c1 + [H]; 479
C-H: CN(C)CNS(=O)(=O)c1c[c]cc(C(N)=O)c1 + [H]; 474
C-H: CN(C)CNS(=O)(=O)c1cc[c]c(C(N)=O)c1 + [H]; 474
N-H: CN(C)CNS(=O)(=O)c1cccc(C([NH])=O)c1 + [H]; 468
C-H: CN(C)CNS(=O)(=O)c1[c]c(C(N)=O)ccc1 + [H]; 466